Calculated bond dissociation enthalpies of COC(CBr)(Cc1ccccc1)OC (gas phase, 298.15 K, some bonds left out, ±0.6 kcal/mol):

bond,radicals formed,bond dissociation enthalpy (kcal/mol)
C-H,COC(CBr)(Cc1[c]cccc1)OC + [H],113.0
C-H,COC(CBr)(Cc1cc[c]cc1)OC + [H],112.8
C-H,COC(CBr)(Cc1c[c]ccc1)OC + [H],111.5
C-C,[CH2]C(CBr)(OC)OC + [c]1ccccc1,103.6
C-H,COC([CH]Br)(Cc1ccccc1)OC + [H],99.5
C-H,[CH2]OC(CBr)(Cc1ccccc1)OC + [H],96.2
C-H,COC([CH]c1ccccc1)(CBr)OC + [H],93.2
C-C,CO[C](Cc1ccccc1)OC + [CH2]Br,86.3
C-O,[CH3] + COC([O])(CBr)Cc1ccccc1,82.3
C-Br,[CH2]C(Cc1ccccc1)(OC)OC + [Br],70.7